Reaction energies (calculated, gas phase, 298.15 K, from a machine-learned potential, ±0.5 kcal/mol)

| reaction | reaction enthalpy (kcal/mol) | ΔG (kcal/mol) |
| --- | --- | --- |
| CCC=N + C (methane) ⇌ CC (ethane) + CC=N | 2.6 | 1.5 |
| CCC=N + ClCl (chlorine) ⇌ N=CCCCl + Cl (hydrogen chloride) | -28.2 | -28.2 |
| CCC=N + C (methane) ⇌ C=N + CCC (propane) | 8.1 | 6.7 |
| CCC=N + ClCl (chlorine) ⇌ CC(Cl)C=N + Cl (hydrogen chloride) | -30.1 | -29.9 |
| COC(N)C(=O)NCC=O + O (water) ⇌ COC(N)C(=O)O + NCC=O | 9.4 | 7.8 |
| COC(N)C(=O)NCC=O + CN (methylamine) ⇌ CN=CCNC(=O)C(N)OC + O (water) | -5.9 | -4.4 |
| COC(N)C(=O)NCC=O + C (methane) ⇌ CC(=O)NCC=O + COCN | 4.6 | 1.8 |
| COC(N)C(=O)NCC=O + O (water) ⇌ COC(N)C(=O)NCC(O)O | -9.5 | 2.7 |
| CC=NC(=O)C[SiH3] + ClCl (chlorine) ⇌ CC=NC(=O)C([SiH3])Cl + Cl (hydrogen chloride) | -24.1 | -23.4 |
| CC=NC(=O)C[SiH3] + C (methane) ⇌ C=NC(=O)C[SiH3] + CC (ethane) | 9.7 | 9.1 |
| CC=NC(=O)C[SiH3] + [H][H] (hydrogen) ⇌ CCNC(=O)C[SiH3] | -31.5 | -22.8 |
| CC=NC(=O)C[SiH3] + ClCl (chlorine) ⇌ O=C(C[SiH3])N=CCCl + Cl (hydrogen chloride) | -25.0 | -24.4 |